Conformers, calculated (gas phase, atoms numbered as in the SMILES, hydrogens last, ±0.1 kcal/mol):

CC(=O)c1coc(C(C)C)n1:

conformer  shape                                relative energy (kcal/mol)
1          C1-C2-C4-C5 -179°; O6-C7-C8-C9 -67°  0.00
2          C1-C2-C4-C5 177°; O6-C7-C8-C9 -179°  0.05
3          C1-C2-C4-C5 -179°; O6-C7-C8-C9 -62°  0.23
4          C1-C2-C4-C5 -1°; O6-C7-C8-C9 62°     3.35
5          C1-C2-C4-C5 0°; O6-C7-C8-C9 118°     3.61

CC(=O)c1coc(C=O)n1:

conformer  shape                                 relative energy (kcal/mol)
1          C1-C2-C4-C5 -180°; O6-C7-C8-O9 0°     0.00
2          C1-C2-C4-C5 -180°; O6-C7-C8-O9 -180°  1.90
3          C1-C2-C4-C5 0°; O6-C7-C8-O9 0°        3.12
4          C1-C2-C4-C5 0°; O6-C7-C8-O9 -180°     5.92

CC(=O)c1coc(Cl)n1:

conformer  shape              relative energy (kcal/mol)
1          C1-C2-C4-C5 -179°  0.00
2          C1-C2-C4-C5 0°     3.26

CC(=O)c1nc(C(=O)O)co1:

conformer  shape                                                                                 relative energy (kcal/mol)
1          C1-C2-C4-N5 -1°; N5-C6-C7-O8 180°; C6-C7-O9-H15 180°                                  0.00
2          C1-C2-C4-N5 0°; N5-C6-C7-O8 -180°; C6-C7-O9-H15 0°; hydrogen bond O9-H···N5 2.16 Å    0.03
3          C1-C2-C4-N5 0°; N5-C6-C7-O8 0°; C6-C7-O9-H15 -180°                                    0.26
4          C1-C2-C4-N5 -180°; N5-C6-C7-O8 180°; C6-C7-O9-H15 0°; hydrogen bond O9-H···N5 2.15 Å  1.69
5          C1-C2-C4-N5 180°; N5-C6-C7-O8 -180°; C6-C7-O9-H15 -180°                               2.80

CC(=O)c1nc(C(F)(F)F)co1:

conformer  shape                              relative energy (kcal/mol)
1          C1-C2-C4-N5 0°; N5-C6-C7-F8 -180°  0.00
2          C1-C2-C4-N5 180°; N5-C6-C7-F8 61°  2.78

CC(=O)c1nc(C(N)=O)co1:

conformer  shape                                                 relative energy (kcal/mol)
1          C1-C2-C4-N5 0°; N5-C6-C7-N8 0°; C6-C7-N8-H15 -1°      0.00
2          C1-C2-C4-N5 -180°; N5-C6-C7-N8 0°; C6-C7-N8-H15 179°  1.62
3          C1-C2-C4-N5 2°; N5-C6-C7-N8 159°; C6-C7-N8-H15 -27°   5.99